## Conformers, calculated (gas phase, atoms numbered as in the SMILES, hydrogens last, machine-learned potential, ±0.004 eV)

### COC(=O)c1cc(/C(Br)=N/O)c(C(C)=O)c(CN)c1Cl

conformer: shape | energy above the lowest (eV)
1: C1-O2-C3-O4 3°; O2-C3-C5-C6 -134°; C6-C7-C8-Br9 -40°; C8-N10-O11-H25 179°; C7-C12-C13-C14 -65° | 0.000
2: C1-O2-C3-O4 4°; O2-C3-C5-C6 -133°; C6-C7-C8-Br9 39°; C8-N10-O11-H25 -177°; C7-C12-C13-C14 65° | 0.004
3: C1-O2-C3-O4 -4°; O2-C3-C5-C6 129°; C6-C7-C8-Br9 -41°; C8-N10-O11-H25 178°; C7-C12-C13-C14 -65° | 0.009
4: C1-O2-C3-O4 3°; O2-C3-C5-C6 -137°; C6-C7-C8-Br9 36°; C8-N10-O11-H25 178°; C7-C12-C13-C14 -105° | 0.029
5: C1-O2-C3-O4 -1°; O2-C3-C5-C6 -36°; C6-C7-C8-Br9 35°; C8-N10-O11-H25 178°; C7-C12-C13-C14 -105° | 0.045

### COC(=O)c1cc(C(C)(C)[C@H](O)c2nnon2)co1

1: C1-O2-C3-O4 1°; O2-C3-C5-C6 179°; C6-C7-C8-C9 45°; C7-C8-C11-O12 64°; C8-C11-O12-H31 -77° | 0.000
2: C1-O2-C3-O4 0°; O2-C3-C5-C6 1°; C6-C7-C8-C9 44°; C7-C8-C11-O12 62°; C8-C11-O12-H31 -76° | 0.007
3: C1-O2-C3-O4 0°; O2-C3-C5-C6 -179°; C6-C7-C8-C9 166°; C7-C8-C11-O12 62°; C8-C11-O12-H31 -80° | 0.025
4: C1-O2-C3-O4 0°; O2-C3-C5-C6 -179°; C6-C7-C8-C9 -53°; C7-C8-C11-O12 179°; C8-C11-O12-H31 -82° | 0.049
5: C1-O2-C3-O4 0°; O2-C3-C5-C6 -1°; C6-C7-C8-C9 -54°; C7-C8-C11-O12 -179°; C8-C11-O12-H31 -84° | 0.056

### COC(=O)c1cc(C(C)=O)ccc1C(=O)O

1: C1-O2-C3-O4 9°; O2-C3-C5-C6 -126°; C6-C7-C8-C9 -1°; C12-C13-C14-O15 -149°; C13-C14-O16-H26 -177° | 0.000
2: C1-O2-C3-O4 0°; O2-C3-C5-C6 -26°; C6-C7-C8-C9 2°; C12-C13-C14-O15 -55°; C13-C14-O16-H26 179° | 0.025
3: C1-O2-C3-O4 -9°; O2-C3-C5-C6 122°; C6-C7-C8-C9 178°; C12-C13-C14-O15 151°; C13-C14-O16-H26 178° | 0.029
4: C1-O2-C3-O4 1°; O2-C3-C5-C6 32°; C6-C7-C8-C9 177°; C12-C13-C14-O15 49°; C13-C14-O16-H26 -178° | 0.033

### COC(=O)c1cc(C(N)=O)cnc1[C@](C)(CNO)CC(C)(C)C

1: C1-O2-C3-O4 -3°; O2-C3-C5-C6 71°; C6-C7-C8-N9 -22°; C7-C8-N9-H28 -172°; N12-C13-C14-C15 -169°; hydrogen bond O18-H···O4 1.99 Å | 0.000
2: C1-O2-C3-O4 5°; O2-C3-C5-C6 -114°; C6-C7-C8-N9 17°; C7-C8-N9-H28 173°; N12-C13-C14-C15 -25°; hydrogen bond O18-H···O4 2.29 Å | 0.086
3: C1-O2-C3-O4 -1°; O2-C3-C5-C6 -60°; C6-C7-C8-N9 -165°; C7-C8-N9-H28 19°; N12-C13-C14-C15 11° | 0.088
4: C1-O2-C3-O4 0°; O2-C3-C5-C6 -60°; C6-C7-C8-N9 165°; C7-C8-N9-H28 -173°; N12-C13-C14-C15 140°; hydrogen bond N17-H···N12 2.26 Å | 0.117
5: C1-O2-C3-O4 4°; O2-C3-C5-C6 -104°; C6-C7-C8-N9 165°; C7-C8-N9-H28 -20°; N12-C13-C14-C15 -167° | 0.148

### COC(=O)c1cc(C(O)(F)F)c(Cl)c(SCCl)c1C

1: C1-O2-C3-O4 -1°; O2-C3-C5-C6 -28°; C6-C7-C8-O9 -115°; C7-C8-O9-H24 -175°; C12-C14-S15-C16 75° | 0.000
2: C1-O2-C3-O4 -2°; O2-C3-C5-C6 -26°; C6-C7-C8-O9 -115°; C7-C8-O9-H24 -176°; C12-C14-S15-C16 -76° | 0.010
3: C1-O2-C3-O4 -1°; O2-C3-C5-C6 144°; C6-C7-C8-O9 2°; C7-C8-O9-H24 -180°; C12-C14-S15-C16 74° | 0.031
4: C1-O2-C3-O4 1°; O2-C3-C5-C6 -142°; C6-C7-C8-O9 -118°; C7-C8-O9-H24 -177°; C12-C14-S15-C16 -73° | 0.039
5: C1-O2-C3-O4 -2°; O2-C3-C5-C6 142°; C6-C7-C8-O9 -116°; C7-C8-O9-H24 -176°; C12-C14-S15-C16 -76° | 0.048

### COC(=O)c1cc(C)c(C(=O)OCN)cc1F

1: C1-O2-C3-O4 0°; O2-C3-C5-C6 -177°; C7-C9-C10-O11 -5°; C9-C10-O12-C13 179°; C10-O12-C13-N14 -179° | 0.000
2: C1-O2-C3-O4 0°; O2-C3-C5-C6 -19°; C7-C9-C10-O11 180°; C9-C10-O12-C13 180°; C10-O12-C13-N14 -72° | 0.016
3: C1-O2-C3-O4 -1°; O2-C3-C5-C6 -13°; C7-C9-C10-O11 7°; C9-C10-O12-C13 -180°; C10-O12-C13-N14 -178° | 0.034
4: C1-O2-C3-O4 0°; O2-C3-C5-C6 -173°; C7-C9-C10-O11 -165°; C9-C10-O12-C13 180°; C10-O12-C13-N14 180° | 0.043